# Bonds broken and formed (computed, gas phase, 298.15 K, bond dissociation enthalpies in kcal/mol, from a machine-learned potential, ±0.6 kcal/mol)

O=C(S)C=CC(O)c1ccncc1 + chloromethane (CCl) → CC=CC(O)c1ccncc1 + O=C(S)Cl: ΔH -2.0 kcal/mol
  broken: C-C in O=C(S)C=CC(O)c1ccncc1 93.4, C-Cl in chloromethane (CCl) 83.6
  formed: C-C in CC=CC(O)c1ccncc1 102.3, C-Cl in O=C(S)Cl 76.7